Conformers (calculated, isolated molecules, atoms numbered as in the SMILES, hydrogens last, ±0.1 kcal/mol)

**c1ccc(N[C@H]2CC[C@@H]3CCN[C@H]4NC[C@]34C2)cc1**

{"conformer": "1", "shape": "C3-C4-N5-C6 156°; C4-N5-C6-C7 172°", "relative_energy_kcal_per_mol": 0.00}
{"conformer": "2", "shape": "C3-C4-N5-C6 -157°; C4-N5-C6-C7 62°", "relative_energy_kcal_per_mol": 0.26}
{"conformer": "3", "shape": "C3-C4-N5-C6 -164°; C4-N5-C6-C7 146°", "relative_energy_kcal_per_mol": 0.45}
{"conformer": "4", "shape": "C3-C4-N5-C6 161°; C4-N5-C6-C7 -54°", "relative_energy_kcal_per_mol": 3.29}

**CC(C)(C)/C=C/c1cccc(CC(=O)O)c1**

{"conformer": "1", "shape": "C1-C2-C5-C6 -121°; C5-C6-C7-C8 -167°; C10-C11-C12-C13 -104°; C11-C12-C13-O14 -92°; C12-C13-O15-H33 -176°", "relative_energy_kcal_per_mol": 0.00}
{"conformer": "2", "shape": "C1-C2-C5-C6 -120°; C5-C6-C7-C8 -165°; C10-C11-C12-C13 -94°; C11-C12-C13-O14 -95°; C12-C13-O15-H33 -177°", "relative_energy_kcal_per_mol": 0.04}
{"conformer": "3", "shape": "C1-C2-C5-C6 120°; C5-C6-C7-C8 160°; C10-C11-C12-C13 -91°; C11-C12-C13-O14 101°; C12-C13-O15-H33 177°", "relative_energy_kcal_per_mol": 0.07}
{"conformer": "4", "shape": "C1-C2-C5-C6 -3°; C5-C6-C7-C8 -20°; C10-C11-C12-C13 -83°; C11-C12-C13-O14 95°; C12-C13-O15-H33 177°", "relative_energy_kcal_per_mol": 0.12}
{"conformer": "5", "shape": "C1-C2-C5-C6 -120°; C5-C6-C7-C8 -160°; C10-C11-C12-C13 -106°; C11-C12-C13-O14 -10°; C12-C13-O15-H33 179°", "relative_energy_kcal_per_mol": 0.57}